Calculated isomers of C11H13N5O4S (gas phase, 298.15 K, ±0.013 eV)

isomer	enthalpy above the lowest of these (eV)
CS[C@H]1CCC[C@@H]([N+](=O)[O-])[C@H]1OC(=O)n1cnc(C#N)n1	0.000
CS[C@H]1CCC[C@H]([N+](=O)[O-])[C@@H]1OC(=O)n1cnc(C#N)n1	0.060
CS[C@H]1CCC[C@H]([N+](=O)[O-])[C@H]1OC(=O)n1cnc(C#N)n1	0.020
CS[C@H]1CCC[C@@H]([N+](=O)[O-])[C@@H]1OC(=O)n1cnc(C#N)n1	0.057